**Bonds broken and formed (computed, gas phase, 298.15 K, bond dissociation enthalpies in kJ/mol, ±2 kJ/mol)**

C=C=Cc1ccc(C)cc1 + ClCl (chlorine) → Cl (hydrogen chloride) + C=C=Cc1ccc(CCl)cc1: ΔH -114.5 kJ/mol
  broken: H-C in C=C=Cc1ccc(C)cc1 368.8, Cl-Cl in ClCl (chlorine) 242.0
  formed: H-Cl in Cl (hydrogen chloride) 431.1, C-Cl in C=C=Cc1ccc(CCl)cc1 294.2

C=C=Cc1ccc(OC)cc1 + N (ammonia) → C=C=Cc1ccc(N)cc1 + CO (methanol): ΔH 0.8 kJ/mol
  broken: C-O in C=C=Cc1ccc(OC)cc1 426.7, N-H in N (ammonia) 448.6
  formed: C-N in C=C=Cc1ccc(N)cc1 436.4, O-H in CO (methanol) 438.1

CC#CC=C=CB(O)O + CCl (chloromethane) → CC#CC + OB(O)C=C=CCl: ΔH 12.6 kJ/mol
  broken: C-C in CC#CC=C=CB(O)O 477.7, C-Cl in CCl (chloromethane) 349.7
  formed: C-C in CC#CC 523.6, C-Cl in OB(O)C=C=CCl 291.2